**Isomers, calculated (gas phase, 298.15 K)**

C12H11N (±0.6 kcal/mol)

| isomer | ΔH relative to the lowest isomer listed (kcal/mol) |
| --- | --- |
| c1ccc2c3c(cnc2c1)CCC3 | 0.0 |
| c1ccc2cc3c(cc2c1)CCN3 | 1.2 |
| c1ccc2c3c(ccc2c1)NCC3 | 2.0 |
| C#C/C(=C\C1CC1)c1ccccn1 | 77.1 |
| C#Cc1cccc2c1c(C)cn2C | 43.5 |

C8H15ClOSi (±0.2 kcal/mol)

| isomer | ΔH relative to the lowest isomer listed (kcal/mol) |
| --- | --- |
| C[Si](C)(C)[C@H](C=O)/C=C\CCl | 1.3 |
| C[Si](C)(C)[C@H](C=O)/C=C/CCl | 0.0 |

C7H11NO4 (±0.2 kcal/mol)

| isomer | ΔH relative to the lowest isomer listed (kcal/mol) |
| --- | --- |
| COC(=O)[C@H]1C[C@@H](CN)C(=O)O1 | 1.3 |
| COC(=O)[C@H]1C[C@H](CN)C(=O)O1 | 0.0 |